Calculated enthalpies of isomers of C6H12N2Si (isolated molecules, 298.15 K, ±1.7 kJ/mol):

| isomer | ΔH relative to the lowest isomer listed (kJ/mol) |
| --- | --- |
| C[Si](C)(C)c1ncc[nH]1 | 0 |
| C[Si](C)(C)c1c[nH]cn1 | 7 |
| CC(C)c1cc([SiH3])n[nH]1 | 165 |
| N#C[C@@](N)([SiH3])CC1CC1 | 253 |